## Bonds broken and formed, calculated (gas phase, 298.15 K, bond dissociation enthalpies in kJ/mol, ±2 kJ/mol)

C=Cc1c[nH]c(F)n1 + ClCl → Fc1nc(Cl)c[nH]1 + C=CCl; broken C-C in C=Cc1c[nH]c(F)n1 518.6, Cl-Cl in ClCl 242.0; formed C-Cl in Fc1nc(Cl)c[nH]1 418.5, C-Cl in C=CCl 396.0; ΔH 760.6 - 814.5 = -53.9 kJ/mol